# Isomers of C13H11FO2, computed (gas phase, 298.15 K, ±0.03 eV)

| isomer | relative enthalpy (eV) |
| --- | --- |
| O=C[C@H](Cc1ccc(F)cc1)c1ccco1 | 0.000 |
| C#CCC(=O)CCC(=O)c1ccc(F)cc1 | 0.831 |